Computed bond lengths and angles (isolated molecules, atoms numbered as in the SMILES, hydrogens last):

C=C(C)[C@](O)(C#N)CCOC:

bond: length (Å)
C1=C2: 1.332
C2-C3: 1.500
C2-C4: 1.520
C4-O5: 1.406
C4-C6: 1.491
C6#N7: 1.157
C4-C8: 1.541
C8-C9: 1.514
C9-O10: 1.418
O10-C11: 1.414
C1-H12: 1.081
C1-H13: 1.078
C3-H14: 1.091
C3-H15: 1.087
C3-H16: 1.090
O5-H17: 0.968
C8-H18: 1.090
C8-H19: 1.090
C9-H20: 1.095
C9-H21: 1.095
C11-H22: 1.085
C11-H23: 1.092
C11-H24: 1.092

angle: value (degrees)
C1-C2-C3: 122.9
C1-C2-C4: 119.9
C3-C2-C4: 117.2
C2-C4-O5: 109.4
C2-C4-C6: 108.8
C2-C4-C8: 110.3
O5-C4-C6: 109.2
O5-C4-C8: 110.7
C6-C4-C8: 108.4
C4-C6-N7: 177.5
C4-C8-C9: 114.0
C8-C9-O10: 109.0
C9-O10-C11: 111.9

C=C(C)[C@](O)(C#N)CN(C)C:

bond: length (Å)
C1=C2: 1.331
C2-C3: 1.500
C2-C4: 1.519
C4-O5: 1.399
C4-C6: 1.491
C6#N7: 1.157
C4-C8: 1.550
C8-N9: 1.456
N9-C10: 1.456
N9-C11: 1.459
C1-H12: 1.081
C1-H13: 1.078
C3-H14: 1.091
C3-H15: 1.091
C3-H16: 1.087
O5-H17: 0.974
C8-H18: 1.096
C8-H19: 1.090
C10-H20: 1.088
C10-H21: 1.088
C10-H22: 1.098
C11-H23: 1.099
C11-H24: 1.088
C11-H25: 1.086

angle: value (degrees)
C1-C2-C3: 123.4
C1-C2-C4: 120.1
C3-C2-C4: 116.5
C2-C4-O5: 111.1
C2-C4-C6: 107.6
C2-C4-C8: 110.1
O5-C4-C6: 109.5
O5-C4-C8: 108.3
C6-C4-C8: 110.3
C4-C6-N7: 178.7
C4-C8-N9: 110.6
C8-N9-C10: 111.3
C8-N9-C11: 112.4
C10-N9-C11: 110.2

C=C(C)[C@](O)(C#N)CP(C)C:

bond: length (Å)
C1=C2: 1.332
C2-C3: 1.500
C2-C4: 1.520
C4-O5: 1.407
C4-C6: 1.490
C6#N7: 1.157
C4-C8: 1.541
C8-P9: 1.855
P9-C10: 1.832
P9-C11: 1.833
C1-H12: 1.078
C1-H13: 1.081
C3-H14: 1.091
C3-H15: 1.087
C3-H16: 1.091
O5-H17: 0.966
C8-H18: 1.092
C8-H19: 1.091
C10-H20: 1.089
C10-H21: 1.091
C10-H22: 1.088
C11-H23: 1.091
C11-H24: 1.089
C11-H25: 1.089

angle: value (degrees)
C1-C2-C3: 123.0
C1-C2-C4: 120.4
C3-C2-C4: 116.7
C2-C4-O5: 109.1
C2-C4-C6: 108.2
C2-C4-C8: 111.0
O5-C4-C6: 109.2
O5-C4-C8: 110.4
C6-C4-C8: 108.8
C4-C6-N7: 178.1
C4-C8-P9: 112.7
C8-P9-C10: 101.2
C8-P9-C11: 98.5
C10-P9-C11: 99.9

C=C(C)[C@](O)(C#N)C[SiH3]:

bond: length (Å)
C1=C2: 1.334
C2-C3: 1.501
C2-C4: 1.521
C4-O5: 1.425
C4-C6: 1.483
C6#N7: 1.156
C4-C8: 1.528
C8-Si9: 1.883
C1-H10: 1.081
C1-H11: 1.081
C3-H12: 1.091
C3-H13: 1.089
C3-H14: 1.087
O5-H15: 0.962
C8-H16: 1.091
C8-H17: 1.091
Si9-H18: 1.474
Si9-H19: 1.475
Si9-H20: 1.476

angle: value (degrees)
C1-C2-C3: 122.6
C1-C2-C4: 122.2
C3-C2-C4: 115.2
C2-C4-O5: 110.3
C2-C4-C6: 110.9
C2-C4-C8: 112.2
O5-C4-C6: 108.4
O5-C4-C8: 106.2
C6-C4-C8: 108.7
C4-C6-N7: 178.6
C4-C8-Si9: 116.0

C=C(C)[C@](O)(C#N)Cc1ccc([N+](=O)[O-])cc1:

bond: length (Å)
C1=C2: 1.333
C2-C3: 1.500
C2-C4: 1.521
C4-O5: 1.410
C4-C6: 1.486
C6#N7: 1.156
C4-C8: 1.546
C8-C9: 1.501
C9:C10: 1.396
C10:C11: 1.388
C11:C12: 1.386
C12-N13: 1.468
N13=O14: 1.222
N13-O15: 1.222
C12:C16: 1.385
C16:C17: 1.388
C17:C9: 1.395
C1-H18: 1.081
C1-H19: 1.080
C3-H20: 1.087
C3-H21: 1.092
C3-H22: 1.090
O5-H23: 0.962
C8-H24: 1.089
C8-H25: 1.090
C10-H26: 1.080
C11-H27: 1.078
C16-H28: 1.078
C17-H29: 1.082

angle: value (degrees)
C1-C2-C3: 122.9
C1-C2-C4: 120.2
C3-C2-C4: 116.9
C2-C4-O5: 113.2
C2-C4-C6: 109.1
C2-C4-C8: 111.9
O5-C4-C6: 109.0
O5-C4-C8: 105.9
C6-C4-C8: 107.5
C4-C6-N7: 179.9
C4-C8-C9: 112.5
C8-C9-C10: 120.6
C8-C9-C17: 120.3
C10-C9-C17: 119.1

C=C(C)C[C@](O)(C#N)C(C)(C)C:

bond: length (Å)
C1=C2: 1.338
C2-C3: 1.500
C2-C4: 1.509
C4-C5: 1.545
C5-O6: 1.412
C5-C7: 1.489
C7#N8: 1.157
C5-C9: 1.556
C9-C10: 1.530
C9-C11: 1.528
C9-C12: 1.528
C1-H13: 1.081
C1-H14: 1.082
C3-H15: 1.088
C3-H16: 1.092
C3-H17: 1.089
C4-H18: 1.088
C4-H19: 1.089
O6-H20: 0.965
C10-H21: 1.088
C10-H22: 1.090
C10-H23: 1.090
C11-H24: 1.090
C11-H25: 1.090
C11-H26: 1.089
C12-H27: 1.088
C12-H28: 1.090
C12-H29: 1.089

angle: value (degrees)
C1-C2-C3: 122.0
C1-C2-C4: 120.4
C3-C2-C4: 117.6
C2-C4-C5: 113.2
C4-C5-O6: 110.2
C4-C5-C7: 108.8
C4-C5-C9: 113.4
O6-C5-C7: 108.7
O6-C5-C9: 107.1
C7-C5-C9: 108.5
C5-C7-N8: 179.2
C5-C9-C10: 108.7
C5-C9-C11: 110.7
C5-C9-C12: 110.0